**Bond lengths and angles, calculated (gas phase, atoms numbered as in the SMILES, hydrogens last)**

**ClBCBr**

bond: length (Å)
Cl1-B2: 1.744
B2-C3: 1.557
C3-Br4: 1.970

angle: value (degrees)
Cl1-B2-C3: 119.9
B2-C3-Br4: 95.6

**CC(=O)/C=C(/O)[N+](=O)[O-]**

bond: length (Å)
C1-C2: 1.501
C2=O3: 1.208
C2-C4: 1.505
C4=C5: 1.330
C5-O6: 1.333
C5-N7: 1.473
N7=O8: 1.216
N7-O9: 1.228

angle: value (degrees)
C1-C2-O3: 123.3
C1-C2-C4: 117.4
O3-C2-C4: 119.0
C2-C4-C5: 127.3
C4-C5-O6: 125.8
C4-C5-N7: 121.3
O6-C5-N7: 112.9
C5-N7-O8: 118.7
C5-N7-O9: 115.7
O8-N7-O9: 125.6

**FCC[P@H]OC(F)(F)F**

bond: length (Å)
F1-C2: 1.388
C2-C3: 1.512
C3-P4: 1.834
P4-O5: 1.697
O5-C6: 1.339
C6-F7: 1.332
C6-F8: 1.323
C6-F9: 1.341

angle: value (degrees)
F1-C2-C3: 109.6
C2-C3-P4: 116.1
C3-P4-O5: 98.7
P4-O5-C6: 118.4
O5-C6-F7: 112.8
O5-C6-F8: 108.8
O5-C6-F9: 111.9
F7-C6-F8: 108.2
F7-C6-F9: 106.9
F8-C6-F9: 108.0